## Calculated conformers (gas phase, atoms numbered as in the SMILES, hydrogens last, ±0.1 kcal/mol)

### C=Cc1ccc(/N=N/C(=O)c2ncnc3c2CCCC3)cc1

conformer: shape | ΔE (kcal/mol)
1: C1-C2-C3-C4 -178°; C5-C6-N7-N8 175°; N7-N8-C9-O10 70°; N8-C9-C11-N12 22° | 0.00
2: C1-C2-C3-C4 -5°; C5-C6-N7-N8 171°; N7-N8-C9-O10 68°; N8-C9-C11-N12 23° | 0.12
3: C1-C2-C3-C4 172°; C5-C6-N7-N8 12°; N7-N8-C9-O10 -93°; N8-C9-C11-N12 9° | 0.25
4: C1-C2-C3-C4 178°; C5-C6-N7-N8 -2°; N7-N8-C9-O10 -103°; N8-C9-C11-N12 12° | 0.69

### CCN(C)C(=O)CCl

1: C1-C2-N3-C4 -83°; C2-N3-C5-O6 6°; N3-C5-C7-Cl8 75° | 0.00
2: C1-C2-N3-C4 90°; C2-N3-C5-O6 3°; N3-C5-C7-Cl8 65° | 0.08
3: C1-C2-N3-C4 65°; C2-N3-C5-O6 174°; N3-C5-C7-Cl8 74° | 0.13
4: C1-C2-N3-C4 -80°; C2-N3-C5-O6 7°; N3-C5-C7-Cl8 -180° | 2.28

### C#Cc1ccsc1C(=O)c1nccc([C@@](C)(CC=O)CCC)n1

1: S6-C7-C8-O9 -18°; C7-C8-C10-N11 -59°; C13-C14-C15-C16 24°; C14-C15-C17-C18 -61°; C15-C17-C18-O19 2° | 0.00
2: S6-C7-C8-O9 9°; C7-C8-C10-N11 74°; C13-C14-C15-C16 -172°; C14-C15-C17-C18 -47°; C15-C17-C18-O19 130° | 1.03
3: S6-C7-C8-O9 -16°; C7-C8-C10-N11 127°; C13-C14-C15-C16 96°; C14-C15-C17-C18 -62°; C15-C17-C18-O19 150° | 1.91
4: S6-C7-C8-O9 15°; C7-C8-C10-N11 53°; C13-C14-C15-C16 -7°; C14-C15-C17-C18 -54°; C15-C17-C18-O19 -98° | 2.95
5: S6-C7-C8-O9 -8°; C7-C8-C10-N11 110°; C13-C14-C15-C16 -169°; C14-C15-C17-C18 -50°; C15-C17-C18-O19 124° | 3.23